## Computed geometry and vibrations of COC(=O)N(O)[C@H](C(N)=O)C(=O)[C@@H]1CC[C@H](Br)[C@@H]1CCO, C12H19BrN2O6 (gas phase, Å, at the energy minimum)

40
COC(=O)N(O)[C@H](C(N)=O)C(=O)[C@@H]1CC[C@H](Br)[C@@H]1CCO
C 5.110 1.554 -1.616
O 3.917 0.761 -1.640
C 3.251 0.773 -0.490
O 3.568 1.390 0.500
N 2.072 0.043 -0.560
O 1.931 -0.837 -1.637
C 1.591 -0.508 0.681
C 2.333 -1.823 0.983
N 1.918 -2.511 2.057
O 3.280 -2.152 0.282
C 0.057 -0.591 0.748
O -0.454 -1.231 1.642
C -0.699 0.247 -0.250
C -0.487 1.749 0.119
C -1.868 2.388 -0.033
C -2.839 1.281 0.329
Br -2.922 1.091 2.284
C -2.237 0.049 -0.345
C -2.808 -1.318 0.013
C -4.235 -1.521 -0.467
O -5.163 -0.622 0.125
H 4.867 2.595 -1.417
H 5.788 1.189 -0.850
H 5.546 1.441 -2.601
H 2.587 -1.530 -1.445
H 1.881 0.202 1.461
H 2.353 -3.399 2.232
H 1.014 -2.293 2.445
H -0.249 0.050 -1.222
H -0.161 1.842 1.155
H 0.269 2.214 -0.507
H -1.993 3.285 0.568
H -2.049 2.650 -1.079
H -3.868 1.459 0.044
H -2.472 0.212 -1.405
H -2.755 -1.481 1.088
H -2.188 -2.092 -0.447
H -4.308 -1.346 -1.541
H -4.535 -2.555 -0.279
H -5.042 -0.655 1.078

Harmonic vibrations (cm^-1): 19, 25, 33, 52, 62, 68, 85, 107, 108, 132, 143, 149, 156, 174, 183, 206, 242, 258, 267, 294, 315, 329, 343, 363, 371, 397, 442, 466, 467, 483, 525, 559, 579, 609, 618, 636, 644, 688, 707, 770, 782, 794, 821, 847, 864, 888, 895, 929, 943, 950, 976, 1013, 1028, 1035, 1052, 1096, 1118, 1124, 1130, 1142, 1170, 1174, 1189, 1209, 1223, 1228, 1232, 1238, 1254, 1261, 1285, 1304, 1317, 1332, 1334, 1349, 1358, 1377, 1385, 1405, 1409, 1416, 1430, 1466, 1482, 1487, 1494, 1498, 1502, 1510, 1521, 1616, 1744, 1760, 1777, 2985, 3016, 3037, 3041, 3057, 3064, 3070, 3078, 3094, 3114, 3124, 3133, 3155, 3169, 3184, 3541, 3615, 3696, 3815
Zero-point energy: 850.7 kJ/mol
Entropy at 298.15 K (vibrations below 60 cm^-1 counted as 60): 656.3 J/(mol K)
Rotational constants (GHz): 0.450, 0.135, 0.128